Isomers of C13H16O (computed, isolated molecules, 298.15 K, ±0.03 eV):

| isomer | ΔH relative to the lowest isomer listed (eV) |
| --- | --- |
| C=CC[C@H](CC=O)Cc1ccccc1 | 0.000 |
| C=C(C)/C=C/[C@H](O)Cc1ccccc1 | 0.089 |
| Cc1ccc(/C=C/[C@H]2C[C@H]2CO)cc1 | 0.494 |
| CC(C)[C@@H]1C=C[C@H](c2ccco2)C=C1 | 0.576 |